Computed bond dissociation enthalpies (gas phase, 298.15 K, some bonds left out, ±2 kJ/mol):

COC(O)(COc1ccccc1)P(C)C

bond: radicals formed; bond dissociation enthalpy (kJ/mol)
C-O: [CH2]C(O)(OC)P(C)C + [O]c1ccccc1; 272
C-P: CO[C](O)COc1ccccc1 + C[P]C; 274
C-P: COC(O)(COc1ccccc1)[P]C + [CH3]; 312
C-C: CO[C](O)P(C)C + [CH2]Oc1ccccc1; 338
C-O: C[O] + CP(C)[C](O)COc1ccccc1; 344
C-O: CO[C](COc1ccccc1)P(C)C + [OH]; 391
C-H: COC(O)([CH]Oc1ccccc1)P(C)C + [H]; 397
C-H: [CH2]P(C)C(O)(COc1ccccc1)OC + [H]; 404
C-H: [CH2]OC(O)(COc1ccccc1)P(C)C + [H]; 407
C-O: COC(O)(C[O])P(C)C + [c]1ccccc1; 424
C-H: COC(O)(COc1c[c]ccc1)P(C)C + [H]; 471
C-H: COC(O)(COc1[c]cccc1)P(C)C + [H]; 475
C-H: COC(O)(COc1cc[c]cc1)P(C)C + [H]; 476

CC(=O)CCCCCC#N

C-C: [CH2]CCCC(C)=O + [CH2]C#N; 349
C-C: [CH2]C(C)=O + [CH2]CCCC#N; 351
C-C: C[C]=O + [CH2]CCCCC#N; 351
C-C: [CH3] + N#CCCCCC[C]=O; 355
C-C: [CH2]CC(C)=O + [CH2]CCC#N; 375
C-C: [CH2]CCC(C)=O + [CH2]CC#N; 380
C-H: CC(=O)[CH]CCCCC#N + [H]; 383
C-H: CC(=O)CCCC[CH]C#N + [H]; 390
C-H: [CH2]C(=O)CCCCCC#N + [H]; 404
C-H: CC(=O)C[CH]CCCC#N + [H]; 415
C-H: CC(=O)CCC[CH]CC#N + [H]; 416
C-H: CC(=O)CC[CH]CCC#N + [H]; 418
C-C: [CH2]CCCCC(C)=O + [C]#N; 509

CSc1cnccc1C(=O)O

C-S: [CH3] + O=C(O)c1ccncc1[S]; 283
C-S: C[S] + O=C(O)c1[c]cncc1; 351
C-H: [CH2]Sc1cnccc1C(=O)O + [H]; 404
O-H: CSc1cnccc1C([O])=O + [H]; 420
C-C: CSc1[c]ccnc1 + O=[C]O; 421
C-O: CSc1cnccc1[C]=O + [OH]; 451
C-H: CSc1cn[c]cc1C(=O)O + [H]; 453
C-H: CSc1[c]nccc1C(=O)O + [H]; 454
C-H: CSc1cnc[c]c1C(=O)O + [H]; 477

N#CC[SiH3]

C-Si: [CH2]C#N + [SiH3]; 338
Si-H: N#CC[SiH2] + [H]; 389
C-H: N#C[CH][SiH3] + [H]; 390
C-C: [C]#N + [CH2][SiH3]; 500

CC(C)CC(=C=O)C(=O)O

C-C: C[CH]C + [CH2]C(=C=O)C(=O)O; 338
C-C: [CH3] + C[CH]CC(=C=O)C(=O)O; 374
C-H: CC(C)[CH]C(=C=O)C(=O)O + [H]; 397
C-H: C[C](C)CC(=C=O)C(=O)O + [H]; 407
C-C: CC(C)C[C]=C=O + O=[C]O; 411
C-C: [CH2]C(C)C + O=C=[C]C(=O)O; 416
C-H: [CH2]C(C)CC(=C=O)C(=O)O + [H]; 428
C-O: CC(C)CC([C]=O)=C=O + [OH]; 454
O-H: CC(C)CC(=C=O)C([O])=O + [H]; 465

COC1(NO)CCCNc2nccnc21

C-N: CO[C]1CCCNc2nccnc21 + [NH]O; 247
N-O: COC1([NH])CCCNc2nccnc21 + [OH]; 270
C-O: C[O] + ON[C]1CCCNc2nccnc21; 293
O-H: COC1(N[O])CCCNc2nccnc21 + [H]; 314
C-O: [CH3] + [O]C1(NO)CCCNc2nccnc21; 352
N-H: COC1([N]O)CCCNc2nccnc21 + [H]; 357
C-H: COC1(NO)CC[CH]Nc2nccnc21 + [H]; 386
C-H: [CH2]OC1(NO)CCCNc2nccnc21 + [H]; 408
N-H: COC1(NO)CCC[N]c2nccnc21 + [H]; 413
C-H: COC1(NO)C[CH]CNc2nccnc21 + [H]; 416
C-H: COC1(NO)[CH]CCNc2nccnc21 + [H]; 417
C-H: COC1(NO)CCCNc2n[c]cnc21 + [H]; 450
C-H: COC1(NO)CCCNc2nc[c]nc21 + [H]; 457